# Computed bond lengths and angles (gas phase, atoms numbered as in the SMILES, hydrogens last)

## NC(=O)/C=C/[C@H]1C[C@@H]1Br

bond: length (Å)
N1-C2: 1.363
C2=O3: 1.216
C2-C4: 1.488
C4=C5: 1.334
C5-C6: 1.475
C6-C7: 1.508
C7-C8: 1.491
C8-Br9: 1.907
C8-C6: 1.505

angle: value (degrees)
N1-C2-O3: 122.2
N1-C2-C4: 114.5
O3-C2-C4: 123.3
C2-C4-C5: 119.8
C4-C5-C6: 125.8
C5-C6-C7: 122.5
C5-C6-C8: 118.3
C7-C6-C8: 59.3
C6-C7-C8: 60.3
C7-C8-Br9: 119.5
C7-C8-C6: 60.4
Br9-C8-C6: 119.5

## NC(=O)/C=C\[C@H]1C[C@H]1Br

bond: length (Å)
N1-C2: 1.363
C2=O3: 1.220
C2-C4: 1.484
C4=C5: 1.340
C5-C6: 1.466
C6-C7: 1.523
C7-C8: 1.484
C8-Br9: 1.912
C8-C6: 1.507

angle: value (degrees)
N1-C2-O3: 121.4
N1-C2-C4: 113.7
O3-C2-C4: 124.9
C2-C4-C5: 125.5
C4-C5-C6: 127.0
C5-C6-C7: 117.8
C5-C6-C8: 120.5
C7-C6-C8: 58.6
C6-C7-C8: 60.2
C7-C8-Br9: 119.7
C7-C8-C6: 61.2
Br9-C8-C6: 121.6